# Isomers, calculated (gas phase, 298.15 K, ±0.2 kcal/mol)

## C7H10O3

isomer: relative enthalpy (kcal/mol)
C=C(/C=C/CCO)C(=O)O: 0.0
C=C(/C=C\CCO)C(=O)O: 2.2

## C7H11BrO2

O=C(O)[C@H]1CCC[C@H](Br)C1: 0.0
O=C(O)[C@H]1CCC[C@@H](Br)C1: 0.3

## C8H15NO2

NC(=O)[C@@H]1CC[C@@H](CO)CC1: 0.0
NC(=O)[C@@H]1CC[C@H](CO)CC1: 1.0

## C16H26N2OS

C(=N/[C@H]1COC[C@H]2CSCC[C@@H]21)/[C@H]1C[C@@H]2CCN[C@@H]2C1: 0.0
C(=N/[C@H]1COC[C@@H]2CSCC[C@@H]21)/[C@H]1C[C@H]2CCN[C@H]2C1: 5.0
C(=N/[C@H]1COC[C@@H]2CSCC[C@H]21)/[C@H]1C[C@@H]2CCN[C@@H]2C1: 5.3
C(=N/[C@H]1COC[C@H]2CSCC[C@@H]21)/[C@@H]1C[C@H]2CCN[C@@H]2C1: 17.7

## C12H18N4S

c1cnnc(NC[C@H]2NCC[C@H]3SCC[C@H]23)c1: 0.0
c1cnnc(NC[C@H]2NCC[C@@H]3SCC[C@H]23)c1: 0.1
c1cnnc(NC[C@H]2NCC[C@H]3SCC[C@@H]23)c1: 1.6
c1cnnc(NC[C@H]2NCC[C@@H]3SCC[C@@H]23)c1: 4.7

## C17H30N2O2S2Si

C[C@@H](NO)O[C@]1([Si](C)(C)C)N[C@@H]([C@H](C)c2ccccc2)SC[C@@H]1S: 0.0
C[C@H](NO)O[C@@]1([Si](C)(C)C)N[C@H]([C@H](C)c2ccccc2)SC[C@H]1S: 0.7
C[C@@H](NO)O[C@@]1([Si](C)(C)C)N[C@H]([C@H](C)c2ccccc2)SC[C@H]1S: 2.1
C[C@@H](NO)O[C@]1([Si](C)(C)C)N[C@@H]([C@H](C)c2ccccc2)SC[C@H]1S: 2.6